# Electron affinities of radicals, computed (gas phase, 298.15 K, ±0.5 kcal/mol)

radical                         anion                            electron affinity (kcal/mol)
N[C](N)C(=O)O                   N[C-](N)C(=O)O                   19.2
N[C](Cc1ccccc1)C(=O)O           N[C-](Cc1ccccc1)C(=O)O           28.0
N[C](F)C(=O)O                   N[C-](F)C(=O)O                   28.4
N[C](CO)C(=O)O                  N[C-](CO)C(=O)O                  31.8
N[C](Nc1ccc(F)cc1)C(=O)O        N[C-](Nc1ccc(F)cc1)C(=O)O        31.8
N[C](Cl)C(=O)O                  N[C-](Cl)C(=O)O                  33.9
N[C](C(=O)O)c1ccc(F)cc1         N[C-](C(=O)O)c1ccc(F)cc1         37.5
N[C](C(=O)O)c1ccco1             N[C-](C(=O)O)c1ccco1             37.5
N[C](C(=O)O)c1ccc(Cl)cc1        N[C-](C(=O)O)c1ccc(Cl)cc1        40.4
N[C](C(=O)O)c1ccncc1            N[C-](C(=O)O)c1ccncc1            44.4
N[C](C(=O)O)c1ccc(C(F)(F)F)cc1  N[C-](C(=O)O)c1ccc(C(F)(F)F)cc1  48.0
NC([N]c1ccc(F)cc1)C(=O)O        NC([N-]c1ccc(F)cc1)C(=O)O        61.5
NC(C([O])=O)c1ccco1             NC(C(=O)[O-])c1ccco1             85.9
NC(F)C([O])=O                   NC(F)C(=O)[O-]                   89.8
NC(C([O])=O)c1ccc(F)cc1         NC(C(=O)[O-])c1ccc(F)cc1         90.0
NC(Cl)C([O])=O                  NC(Cl)C(=O)[O-]                  93.1
NC(C([O])=O)[N+](=O)[O-]        NC(C(=O)[O-])[N+](=O)[O-]        100.6